**Effects of one substituent, computed (isolated molecules, 298.15 K, machine-learned potential, ±0.6 kcal/mol)**

Bond dissociation enthalpy

substituent,molecule,product,bond dissociation enthalpy (kcal/mol)
methyl,CCSCS,C[CH]SCS + [H],94.1
methoxy,COCSCS,CO[CH]SCS + [H],93.0
methoxycarbonyl,COC(=O)CSCS,COC(=O)[CH]SCS + [H],86.6
isopropyl,CC(C)CSCS,CC(C)[CH]SCS + [H],94.5
benzyl,SCSCCc1ccccc1,SCS[CH]Cc1ccccc1 + [H],95.5
amino,NCSCS,N[CH]SCS + [H],88.9
tert-butyl,CC(C)(C)CSCS,CC(C)(C)[CH]SCS + [H],94.0
fluoro,FCSCS,F[CH]SCS + [H],96.8
vinyl,C=CCSCS,C=C[CH]SCS + [H],84.1
methylsulfonyl,CS(=O)(=O)CSCS,CS(=O)(=O)[CH]SCS + [H],94.2
mercapto,SCSCS,S[CH]SCS + [H],91.5
cyano,N#CCSCS,N#C[CH]SCS + [H],85.6

substituent,molecule,product,bond dissociation enthalpy (kcal/mol)
2-oxopropyl,CC(=O)Cc1ccc(C(F)(F)F)[nH]1,CC(=O)Cc1[c]cc(C(F)(F)F)[nH]1 + [H],119.8
carbamoyl,NC(=O)c1ccc(C(F)(F)F)[nH]1,NC(=O)c1[c]cc(C(F)(F)F)[nH]1 + [H],119.1
ethynyl,C#Cc1ccc(C(F)(F)F)[nH]1,C#Cc1[c]cc(C(F)(F)F)[nH]1 + [H],120.7
bromo,FC(F)(F)c1ccc(Br)[nH]1,FC(F)(F)c1c[c]c(Br)[nH]1 + [H],121.1
nitro,O=[N+]([O-])c1ccc(C(F)(F)F)[nH]1,O=[N+]([O-])c1[c]cc(C(F)(F)F)[nH]1 + [H],122.2
cyanomethyl,N#CCc1ccc(C(F)(F)F)[nH]1,N#CCc1[c]cc(C(F)(F)F)[nH]1 + [H],120.2
aminomethyl,NCc1ccc(C(F)(F)F)[nH]1,NCc1[c]cc(C(F)(F)F)[nH]1 + [H],119.9
H,FC(F)(F)c1ccc[nH]1,FC(F)(F)c1c[c]c[nH]1 + [H],120.0
acetamido,CC(=O)Nc1ccc(C(F)(F)F)[nH]1,CC(=O)Nc1[c]cc(C(F)(F)F)[nH]1 + [H],120.6
ethyl,CCc1ccc(C(F)(F)F)[nH]1,CCc1[c]cc(C(F)(F)F)[nH]1 + [H],119.9
dimethylamino,CN(C)c1ccc(C(F)(F)F)[nH]1,CN(C)c1[c]cc(C(F)(F)F)[nH]1 + [H],120.1
methoxy,COc1ccc(C(F)(F)F)[nH]1,COc1[c]cc(C(F)(F)F)[nH]1 + [H],120.0

Hydrolysis of the C(=O)-O bond with O

substituent,molecule,product,reaction enthalpy (kcal/mol)
H,CC(=O)OC(=O)CC(F)F,CC(=O)O + O=C(O)CC(F)F,-10.9
tert-butyl,CC(C)(C)CC(=O)OC(=O)CC(F)F,CC(C)(C)CC(=O)O + O=C(O)CC(F)F,-10.1
4-methylphenyl,Cc1ccc(CC(=O)OC(=O)CC(F)F)cc1,Cc1ccc(CC(=O)O)cc1 + O=C(O)CC(F)F,-8.6
trifluoromethoxy,O=C(COC(F)(F)F)OC(=O)CC(F)F,O=C(O)CC(F)F + O=C(O)COC(F)(F)F,-10.6
propynyl,CC#CCC(=O)OC(=O)CC(F)F,CC#CCC(=O)O + O=C(O)CC(F)F,-9.6
hydroxymethyl,O=C(CCO)OC(=O)CC(F)F,O=C(O)CC(F)F + O=C(O)CCO,-11.4